Proton affinities, computed (gas phase, 298.15 K, machine-learned potential, ±0.02 eV)

C=CC1CCC(CN)C1

ion formed           atom  proton affinity (eV)
C=CC1CCC(C[NH3+])C1  N     9.756

CC(C)c1csc(C2CC2)n1

ion formed               atom  proton affinity (eV)
CC(C)c1csc(C2CC2)[nH+]1  N     9.831

c1n[nH]c2c1CCS2

ion formed           atom  proton affinity (eV)
c1[nH+][nH]c2c1CCS2  N     9.578
c1n[nH]c2c1CC[SH+]2  S     8.348

COC(=O)c1ccc(C=O)[nH]1

ion formed                  atom  proton affinity (eV)
COC(=O)c1ccc(C=[OH+])[nH]1  O     8.947
COC(=[OH+])c1ccc(C=O)[nH]1  O     8.652
C[OH+]C(=O)c1ccc(C=O)[nH]1  O     7.671

O=C1CC(c2ccccc2)CCN1C(F)(F)F

ion formed                        atom  proton affinity (eV)
[OH+]=C1CC(c2ccccc2)CCN1C(F)(F)F  O     9.049

CCC(CCC(N)=O)CC(N)=O

ion formed                atom  proton affinity (eV)
CCC(CCC(N)=O)CC(N)=[OH+]  O     10.072
CCC(CCC(N)=[OH+])CC(N)=O  O     9.963

C=CCC(=N)c1ccc(C)cc1

ion formed                 atom  proton affinity (eV)
C=CCC(=[NH2+])c1ccc(C)cc1  N     10.155

O=C(O)C[SiH2]Cc1ccc(F)cc1

ion formed                     atom  proton affinity (eV)
OC(=[OH+])C[SiH2]Cc1ccc(F)cc1  O     8.844